Bond strengths of O=C(O)CC(=O)OC1CC1 (computed, gas phase, 298.15 K, machine-learned potential, ±0.5 kcal/mol):

bond: radicals formed, bond dissociation enthalpy (kcal/mol)
O-H: [O]C(=O)CC(=O)OC1CC1 + [H] (hydrogen atom), 110.8
C-H: O=C(O)CC(=O)OC1[CH]C1 + [H] (hydrogen atom), 109.5
C-O: O=[C]CC(=O)OC1CC1 + [OH] (hydroxyl radical), 109.4
C-H: O=C(O)CC(=O)O[C]1CC1 + [H] (hydrogen atom), 107.5
C-O: [O]C(=O)CC(=O)O + [CH]1CC1, 98.9
C-H: O=C(O)[CH]C(=O)OC1CC1 + [H] (hydrogen atom), 93.0
C-O: O=[C]CC(=O)O + [O]C1CC1, 87.4
C-C: [CH2]C(=O)O + O=[C]OC1CC1, 87.3
C-C: O=[C]O + [CH2]C(=O)OC1CC1, 86.9